**Conformers of NCC(=O)/C(=N\O)c1c(F)nc(Br)c2nc(S)n(B(O)O)c12, calculated (isolated molecules, atoms numbered as in the SMILES, hydrogens last, from a machine-learned potential, ±0.4 kJ/mol)**

conformer: shape | energy above the lowest (kJ/mol)
1: H23-N1-C2-C3 63°; N1-C2-C3-O4 -1°; C2-C3-C5-N6 -165°; C5-N6-O7-H27 -5°; C3-C5-C8-C9 67°; hydrogen bond O7-H···O4 1.67 Å | 0.0
2: H23-N1-C2-C3 -64°; N1-C2-C3-O4 -6°; C2-C3-C5-N6 -73°; C5-N6-O7-H27 178°; C3-C5-C8-C9 -117° | 6.5
3: H23-N1-C2-C3 161°; N1-C2-C3-O4 -73°; C2-C3-C5-N6 -45°; C5-N6-O7-H27 179°; C3-C5-C8-C9 -115° | 7.6
4: H23-N1-C2-C3 151°; N1-C2-C3-O4 123°; C2-C3-C5-N6 -73°; C5-N6-O7-H27 179°; C3-C5-C8-C9 -117° | 9.7